Bond strengths of CSC(C=O)S(=O)(=O)c1nc2nc(S(N)(=O)=O)c(Br)nc2[nH]1 (calculated, isolated molecules, 298.15 K, ±3 kJ/mol):

bond: radicals formed; bond dissociation enthalpy (kJ/mol)
- C-S: CS[CH]C=O + NS(=O)(=O)c1nc2nc([S](=O)=O)[nH]c2nc1Br; 222
- C-C: CS[CH]S(=O)(=O)c1nc2nc(S(N)(=O)=O)c(Br)nc2[nH]1 + [CH]=O; 286
- C-S: C[S] + NS(=O)(=O)c1nc2nc(S(=O)(=O)[CH]C=O)[nH]c2nc1Br; 291
- C-S: CSC(C=O)S(=O)(=O)c1nc2n[c]c(Br)nc2[nH]1 + N[S](=O)=O; 317
- C-Br: CSC(C=O)S(=O)(=O)c1nc2nc(S(N)(=O)=O)[c]nc2[nH]1 + [Br]; 320
- C-S: [CH3] + NS(=O)(=O)c1nc2nc(S(=O)(=O)C([S])C=O)[nH]c2nc1Br; 321
- N-S: CSC(C=O)S(=O)(=O)c1nc2nc([S](=O)=O)c(Br)nc2[nH]1 + [NH2]; 334
- C-S: CSC(C=O)[S](=O)=O + NS(=O)(=O)c1nc2n[c][nH]c2nc1Br; 335
- C-H: CS[C](C=O)S(=O)(=O)c1nc2nc(S(N)(=O)=O)c(Br)nc2[nH]1 + [H]; 351
- C-H: CSC([C]=O)S(=O)(=O)c1nc2nc(S(N)(=O)=O)c(Br)nc2[nH]1 + [H]; 382
- C-H: [CH2]SC(C=O)S(=O)(=O)c1nc2nc(S(N)(=O)=O)c(Br)nc2[nH]1 + [H]; 402
- N-H: CSC(C=O)S(=O)(=O)c1nc2nc(S([NH])(=O)=O)c(Br)nc2[nH]1 + [H]; 452
- N-H: CSC(C=O)S(=O)(=O)C1=Nc2nc(S(N)(=O)=O)c(Br)nc2[N]1 + [H]; 454